Calculated positions (Å), relaxed molecules. Atoms in the order of the SMILES, hydrogens last

# COc1ccc(-c2ccc(CC#N)[nH]2)cc1

atom,x (Å),y (Å),z (Å)
C1,0.917,4.207,2.797
O2,1.582,3.810,1.614
C3,1.137,2.676,1.011
C4,1.819,2.298,-0.149
C5,1.454,1.151,-0.827
C6,0.391,0.353,-0.381
C7,0.018,-0.850,-1.117
C8,0.188,-1.191,-2.443
C9,-0.396,-2.471,-2.641
C10,-0.901,-2.879,-1.432
C11,-1.565,-4.164,-1.041
C12,-2.392,-3.992,0.155
N13,-2.991,-3.801,1.125
N14,-0.646,-1.893,-0.519
C15,-0.286,0.751,0.768
C16,0.081,1.898,1.472
H17,0.993,3.439,3.569
H18,1.418,5.108,3.133
H19,-0.135,4.425,2.604
H20,2.640,2.911,-0.490
H21,2.006,0.856,-1.709
H22,0.643,-0.569,-3.194
H23,-0.446,-3.024,-3.563
H24,-2.192,-4.523,-1.856
H25,-0.833,-4.945,-0.825
H26,-0.903,-1.933,0.453
H27,-1.133,0.181,1.126
H28,-0.468,2.170,2.359

Bonds of each atom but hydrogen, with their lengths:
C1: O2 1.414, H17 1.092, H18 1.084, H19 1.092
O2: C1 1.414, C3 1.359
C3: O2 1.359, C4 1.398, C16 1.390
C4: C3 1.398, C5 1.381, H20 1.080
C5: C4 1.381, C6 1.402, H21 1.082
C6: C5 1.402, C7 1.459, C15 1.392
C7: C6 1.459, C8 1.380, N14 1.373
C8: C7 1.380, C9 1.421, H22 1.076
C9: C8 1.421, C10 1.372, H23 1.076
C10: C9 1.372, C11 1.498, N14 1.368
C11: C10 1.498, C12 1.464, H24 1.089, H25 1.092
C12: C11 1.464, N13 1.156
N13: C12 1.156
N14: C7 1.373, C10 1.368, H26 1.006
C15: C6 1.392, C16 1.395, H27 1.082
C16: C3 1.390, C15 1.395, H28 1.078

Triple bond: C12#N13
Aromatic bonds: C3:C4, C3:C16, C4:C5, C5:C6, C6:C15, C7:C8, C7:N14, C8:C9, C9:C10, C10:N14, C15:C16

# C[Si](C)(C)CNC(=O)[C@H](N)S(C)(=O)=O

atom,x (Å),y (Å),z (Å)
C1,2.091,0.635,-0.121
Si2,1.820,-0.570,1.270
C3,1.906,-2.325,0.632
C4,3.056,-0.316,2.646
C5,0.088,-0.300,1.990
N6,-0.949,-0.484,0.982
C7,-1.425,0.536,0.262
O8,-1.109,1.710,0.419
C9,-2.436,0.147,-0.810
N10,-2.603,-1.281,-0.957
S11,-1.913,0.790,-2.432
C12,-1.776,2.542,-2.333
O13,-2.989,0.476,-3.331
O14,-0.610,0.226,-2.670
H15,1.994,1.663,0.228
H16,1.367,0.484,-0.923
H17,3.090,0.510,-0.545
H18,1.171,-2.491,-0.157
H19,2.889,-2.535,0.208
H20,1.726,-3.052,1.425
H21,4.076,-0.467,2.284
H22,2.995,0.696,3.048
H23,2.890,-1.015,3.466
H24,-0.109,-0.983,2.818
H25,-0.006,0.718,2.372
H26,-1.329,-1.395,0.785
H27,-3.389,0.619,-0.577
H28,-3.432,-1.478,-1.502
H29,-1.816,-1.662,-1.472
H30,-1.002,2.799,-1.619
H31,-2.738,2.949,-2.037
H32,-1.527,2.854,-3.345

Bonds of each atom but hydrogen, with their lengths:
C1: Si2 1.860, H15 1.090, H16 1.091, H17 1.092
Si2: C1 1.860, C3 1.869, C4 1.867, C5 1.895
C3: Si2 1.869, H18 1.091, H19 1.091, H20 1.091
C4: Si2 1.867, H21 1.093, H22 1.091, H23 1.090
C5: Si2 1.895, N6 1.458, H24 1.091, H25 1.091
N6: C5 1.458, C7 1.336, H26 1.007
C7: N6 1.336, O8 1.226, C9 1.524
O8: C7 1.226
C9: C7 1.524, N10 1.445, S11 1.821, H27 1.089
N10: C9 1.445, H28 1.011, H29 1.015
S11: C9 1.821, C12 1.760, O13 1.437, O14 1.440
C12: S11 1.760, H30 1.084, H31 1.086, H32 1.088
O13: S11 1.437
O14: S11 1.440

Double bonds: C7=O8, S11=O13, S11=O14

C9 [C@H]: H27, N10, S11 anticlockwise seen from C7

# CS(=O)(=O)C1=CCC[C@H]1Cc1ccccc1

atom,x (Å),y (Å),z (Å)
C1,-1.663,3.628,-0.683
S2,-0.432,2.484,-1.229
O3,-0.515,2.394,-2.656
O4,0.807,2.859,-0.606
C5,-0.956,0.966,-0.540
C6,-1.335,-0.061,-1.303
C7,-1.672,-1.258,-0.463
C8,-1.779,-0.660,0.953
C9,-0.933,0.634,0.936
C10,0.493,0.455,1.503
C11,1.270,-0.652,0.849
C12,1.953,-0.430,-0.349
C13,2.619,-1.471,-0.989
C14,2.619,-2.748,-0.437
C15,1.964,-2.976,0.768
C16,1.296,-1.934,1.404
H17,-1.683,3.643,0.403
H18,-1.357,4.599,-1.067
H19,-2.624,3.337,-1.097
H20,-1.358,-0.035,-2.383
H21,-2.593,-1.743,-0.784
H22,-0.869,-1.994,-0.538
H23,-2.819,-0.399,1.150
H24,-1.454,-1.351,1.728
H25,-1.416,1.416,1.527
H26,1.028,1.399,1.395
H27,0.395,0.249,2.571
H28,1.968,0.564,-0.775
H29,3.141,-1.282,-1.916
H30,3.139,-3.555,-0.933
H31,1.973,-3.961,1.213
H32,0.795,-2.115,2.346

Bonds of each atom but hydrogen, with their lengths:
C1: S2 1.767, H17 1.086, H18 1.088, H19 1.086
S2: C1 1.767, O3 1.432, O4 1.437, C5 1.747
O3: S2 1.432
O4: S2 1.437
C5: S2 1.747, C6 1.334, C9 1.513
C6: C5 1.334, C7 1.501, H20 1.081
C7: C6 1.501, C8 1.541, H21 1.089, H22 1.092
C8: C7 1.541, C9 1.546, H23 1.090, H24 1.088
C9: C5 1.513, C8 1.546, C10 1.545, H25 1.093
C10: C9 1.545, C11 1.502, H26 1.090, H27 1.092
C11: C10 1.502, C12 1.397, C16 1.397
C12: C11 1.397, C13 1.392, H28 1.082
C13: C12 1.392, C14 1.391, H29 1.081
C14: C13 1.391, C15 1.390, H30 1.081
C15: C14 1.390, C16 1.392, H31 1.081
C16: C11 1.397, C15 1.392, H32 1.082

Double bonds: S2=O3, S2=O4, C5=C6
Aromatic bonds: C11:C12, C11:C16, C12:C13, C13:C14, C14:C15, C15:C16

# CC(=O)CC(=O)/N=C\CN

atom,x (Å),y (Å),z (Å)
C1,-2.052,1.456,1.699
C2,-0.925,0.682,1.074
O3,-1.104,-0.373,0.506
C4,0.455,1.292,1.211
C5,1.506,0.593,0.377
O6,2.471,0.053,0.865
N7,1.321,0.764,-0.998
C8,1.104,-0.222,-1.771
C9,0.949,-1.667,-1.398
N10,-0.315,-2.142,-1.952
H11,-2.200,2.382,1.143
H12,-1.801,1.730,2.724
H13,-2.963,0.867,1.679
H14,0.405,2.345,0.928
H15,0.753,1.242,2.259
H16,0.984,-0.005,-2.829
H17,1.052,-1.799,-0.321
H18,1.764,-2.207,-1.884
H19,-1.070,-1.836,-1.352
H20,-0.334,-3.152,-1.964

Bonds of each atom but hydrogen, with their lengths:
C1: C2 1.503, H11 1.090, H12 1.090, H13 1.085
C2: C1 1.503, O3 1.211, C4 1.515
O3: C2 1.211
C4: C2 1.515, C5 1.513, H14 1.092, H15 1.091
C5: C4 1.513, O6 1.209, N7 1.398
O6: C5 1.209
N7: C5 1.398, C8 1.272
C8: N7 1.272, C9 1.500, H16 1.087
C9: C8 1.500, N10 1.460, H17 1.090, H18 1.092
N10: C9 1.460, H19 1.012, H20 1.010

Double bonds: C2=O3, C5=O6, N7=C8

N7=C8 Z: C5 and C9 on the same side

# O=C(/C=C/O)C[C@H]1CO1

atom,x (Å),y (Å),z (Å)
O1,1.975,-1.768,0.433
C2,1.319,-0.802,0.082
C3,1.289,-0.398,-1.323
C4,0.509,0.584,-1.801
O5,0.449,0.973,-3.087
C6,0.512,-0.033,1.117
C7,-0.930,-0.462,1.136
C8,-1.971,0.416,1.662
O9,-1.817,0.230,0.249
H10,1.930,-0.969,-1.983
H11,-0.177,1.146,-1.185
H12,1.056,0.439,-3.609
H13,0.962,-0.260,2.082
H14,0.560,1.044,0.948
H15,-1.100,-1.532,1.174
H16,-2.873,-0.008,2.080
H17,-1.692,1.398,2.024

Bonds of each atom but hydrogen, with their lengths:
O1: C2 1.219
C2: O1 1.219, C3 1.462, C6 1.521
C3: C2 1.462, C4 1.342, H10 1.083
C4: C3 1.342, O5 1.345, H11 1.080
O5: C4 1.345, H12 0.962
C6: C2 1.521, C7 1.505, H13 1.089, H14 1.091
C7: C6 1.505, C8 1.460, O9 1.433, H15 1.084
C8: C7 1.460, O9 1.433, H16 1.081, H17 1.083
O9: C7 1.433, C8 1.433

Double bonds: O1=C2, C3=C4

C3=C4 E: C2 and O5 on opposite sides

# CN(C)C[SiH2]S(C)(=O)=O

atom,x (Å),y (Å),z (Å)
C1,2.208,0.365,0.736
N2,0.805,-0.018,0.799
C3,0.553,-0.795,2.001
C4,-0.055,1.167,0.760
Si5,-1.727,0.723,0.054
S6,-1.349,0.231,-2.067
C7,-0.570,-1.360,-2.110
O8,-0.378,1.195,-2.539
O9,-2.620,0.112,-2.743
H10,2.829,-0.530,0.756
H11,2.498,1.007,1.581
H12,2.398,0.900,-0.192
H13,1.171,-1.689,1.995
H14,0.778,-0.221,2.914
H15,-0.492,-1.101,2.041
H16,-0.112,1.680,1.733
H17,0.362,1.881,0.047
H18,-2.654,1.862,-0.030
H19,-2.364,-0.457,0.667
H20,0.319,-1.320,-1.487
H21,-0.320,-1.530,-3.156
H22,-1.278,-2.107,-1.759

Bonds of each atom but hydrogen, with their lengths:
C1: N2 1.456, H10 1.090, H11 1.100, H12 1.088
N2: C1 1.456, C3 1.453, C4 1.465
C3: N2 1.453, H13 1.087, H14 1.102, H15 1.090
C4: N2 1.465, Si5 1.868, H16 1.101, H17 1.092
Si5: C4 1.868, S6 2.210, H18 1.471, H19 1.474
S6: Si5 2.210, C7 1.772, O8 1.447, O9 1.444
C7: S6 1.772, H20 1.086, H21 1.089, H22 1.087
O8: S6 1.447
O9: S6 1.444

Double bonds: S6=O8, S6=O9

# C#CCc1ccc(C#N)cc1

atom,x (Å),y (Å),z (Å)
C1,0.554,-3.078,2.063
C2,0.665,-2.585,0.968
C3,0.785,-1.968,-0.353
C4,0.284,-0.543,-0.356
C5,1.152,0.511,-0.081
C6,0.694,1.819,-0.062
C7,-0.652,2.082,-0.318
C8,-1.133,3.434,-0.302
N9,-1.520,4.525,-0.286
C10,-1.531,1.034,-0.595
C11,-1.058,-0.269,-0.611
H12,0.458,-3.516,3.024
H13,0.220,-2.559,-1.075
H14,1.829,-1.993,-0.665
H15,2.195,0.306,0.120
H16,1.368,2.637,0.149
H17,-2.571,1.246,-0.796
H18,-1.739,-1.083,-0.823

Bonds of each atom but hydrogen, with their lengths:
C1: C2 1.206, H12 1.060
C2: C1 1.206, C3 1.463
C3: C2 1.463, C4 1.511, H13 1.091, H14 1.090
C4: C3 1.511, C5 1.393, C11 1.393
C5: C4 1.393, C6 1.386, H15 1.082
C6: C5 1.386, C7 1.395, H16 1.081
C7: C6 1.395, C8 1.435, C10 1.396
C8: C7 1.435, N9 1.158
N9: C8 1.158
C10: C7 1.396, C11 1.386, H17 1.080
C11: C4 1.393, C10 1.386, H18 1.082

Triple bonds: C1#C2, C8#N9
Aromatic bonds: C4:C5, C4:C11, C5:C6, C6:C7, C7:C10, C10:C11

# C#CCC#CCC#N

atom,x (Å),y (Å),z (Å)
C1,2.970,1.123,1.654
C2,1.817,1.279,1.350
C3,0.411,1.471,0.983
C4,-0.114,0.371,0.171
C5,-0.553,-0.528,-0.497
C6,-1.074,-1.629,-1.305
C7,-2.485,-1.441,-1.660
N8,-3.597,-1.309,-1.946
H9,3.988,0.986,1.921
H10,-0.189,1.568,1.889
H11,0.305,2.407,0.433
H12,-0.501,-1.725,-2.228
H13,-0.980,-2.571,-0.766

Bonds of each atom but hydrogen, with their lengths:
C1: C2 1.203, H9 1.061
C2: C1 1.203, C3 1.466
C3: C2 1.466, C4 1.465, H10 1.091, H11 1.091
C4: C3 1.465, C5 1.203
C5: C4 1.203, C6 1.462
C6: C5 1.462, C7 1.467, H12 1.091, H13 1.089
C7: C6 1.467, N8 1.156
N8: C7 1.156

Triple bonds: C1#C2, C4#C5, C7#N8